**Conformers, calculated (isolated molecules, atoms numbered as in the SMILES, hydrogens last, ±0.1 kcal/mol)**

O=C(O)[C@H]1C(=O)N[C@H]1CCl:

| conformer | shape | relative energy (kcal/mol) |
| --- | --- | --- |
| 1 | O1-C2-O3-H11 173°; O1-C2-C4-C5 -146°; N7-C8-C9-Cl10 -66°; hydrogen bond O3-H···O6 2.04 Å | 0.00 |
| 2 | O1-C2-O3-H11 3°; O1-C2-C4-C5 -89°; N7-C8-C9-Cl10 -70° | 0.71 |
| 3 | O1-C2-O3-H11 174°; O1-C2-C4-C5 -151°; N7-C8-C9-Cl10 45°; hydrogen bond O3-H···O6 2.06 Å | 1.21 |

CN(C)C[C@H](N)CC(=O)O:

| conformer | shape | relative energy (kcal/mol) |
| --- | --- | --- |
| 1 | C1-N2-C4-C5 -73°; N2-C4-C5-N6 -55°; C4-C5-N6-H20 40°; C4-C5-C7-C8 59°; C5-C7-C8-O9 -141°; hydrogen bond N6-H···N2 2.29 Å; hydrogen bond O10-H···N6 1.77 Å | 0.00 |
| 2 | C1-N2-C4-C5 -73°; N2-C4-C5-N6 -55°; C4-C5-N6-H20 -58°; C4-C5-C7-C8 -171°; C5-C7-C8-O9 146°; hydrogen bond O10-H···N6 1.79 Å | 1.27 |
| 3 | C1-N2-C4-C5 -167°; N2-C4-C5-N6 179°; C4-C5-N6-H20 56°; C4-C5-C7-C8 -176°; C5-C7-C8-O9 0° | 2.18 |
| 4 | C1-N2-C4-C5 -169°; N2-C4-C5-N6 172°; C4-C5-N6-H20 -57°; C4-C5-C7-C8 60°; C5-C7-C8-O9 13° | 2.69 |
| 5 | C1-N2-C4-C5 -77°; N2-C4-C5-N6 -60°; C4-C5-N6-H20 52°; C4-C5-C7-C8 65°; C5-C7-C8-O9 6°; hydrogen bond N6-H···O9 2.29 Å | 2.86 |

OC/C=C/c1cccc(Oc2ccccc2)c1:

| conformer | shape | relative energy (kcal/mol) |
| --- | --- | --- |
| 1 | H18-O1-C2-C3 -56°; O1-C2-C3-C4 122°; C3-C4-C5-C6 -169°; C8-C9-O10-C11 156°; C9-O10-C11-C12 -53° | 0.00 |
| 2 | H18-O1-C2-C3 54°; O1-C2-C3-C4 -120°; C3-C4-C5-C6 -168°; C8-C9-O10-C11 -37°; C9-O10-C11-C12 -43° | 0.19 |
| 3 | H18-O1-C2-C3 56°; O1-C2-C3-C4 -122°; C3-C4-C5-C6 -9°; C8-C9-O10-C11 142°; C9-O10-C11-C12 -38° | 0.24 |
| 4 | H18-O1-C2-C3 -63°; O1-C2-C3-C4 -6°; C3-C4-C5-C6 165°; C8-C9-O10-C11 -150°; C9-O10-C11-C12 -137° | 0.40 |

CN(C)[C@H](Cc1ccco1)N=O:

| conformer | shape | relative energy (kcal/mol) |
| --- | --- | --- |
| 1 | C1-N2-C4-C5 55°; N2-C4-C5-C6 53°; C4-C5-C6-C7 -122°; N2-C4-N11-O12 -144° | 0.00 |
| 2 | C1-N2-C4-C5 55°; N2-C4-C5-C6 167°; C4-C5-C6-C7 107°; N2-C4-N11-O12 -114° | 0.02 |
| 3 | C1-N2-C4-C5 -174°; N2-C4-C5-C6 163°; C4-C5-C6-C7 -108°; N2-C4-N11-O12 -111° | 0.70 |
| 4 | C1-N2-C4-C5 63°; N2-C4-C5-C6 166°; C4-C5-C6-C7 104°; N2-C4-N11-O12 106° | 0.91 |
| 5 | C1-N2-C4-C5 44°; N2-C4-C5-C6 62°; C4-C5-C6-C7 -120°; N2-C4-N11-O12 5° | 1.15 |